Conformers (computed, gas phase, atoms numbered as in the SMILES, hydrogens last, machine-learned potential, ±0.004 eV)

C=C[C@@H]1CC[C@@H](C(N)=O)[C@H](c2ccccc2)C1

conformer	shape	ΔE (eV)
1	C1-C2-C3-C4 -119°; C5-C6-C7-N8 -130°; C6-C7-N8-H27 -168°; C6-C10-C11-C12 105°; C2 on C3 equatorial; C7 on C6 equatorial; C11 on C10 equatorial	0.000
2	C1-C2-C3-C4 123°; C5-C6-C7-N8 -130°; C6-C7-N8-H27 -19°; C6-C10-C11-C12 108°; C2 on C3 equatorial; C7 on C6 equatorial; C11 on C10 equatorial	0.011
3	C1-C2-C3-C4 2°; C5-C6-C7-N8 -129°; C6-C7-N8-H27 -168°; C6-C10-C11-C12 107°; C2 on C3 equatorial; C7 on C6 equatorial; C11 on C10 equatorial	0.012

C=C[C@@H]1CC[C@H](C(N)=O)[C@H](c2ccccc2)C1

conformer	shape	ΔE (eV)
1	C1-C2-C3-C4 -118°; C5-C6-C7-N8 131°; C6-C7-N8-H27 20°; C6-C10-C11-C12 85°; C2 on C3 equatorial; C7 on C6 axial; C11 on C10 equatorial	0.000
2	C1-C2-C3-C4 3°; C5-C6-C7-N8 132°; C6-C7-N8-H27 168°; C6-C10-C11-C12 -96°; C2 on C3 equatorial; C7 on C6 axial; C11 on C10 equatorial	0.026
3	C1-C2-C3-C4 121°; C5-C6-C7-N8 138°; C6-C7-N8-H27 168°; C6-C10-C11-C12 76°; C2 on C3 equatorial; C7 on C6 axial; C11 on C10 equatorial	0.028
4	C1-C2-C3-C4 121°; C5-C6-C7-N8 125°; C6-C7-N8-H27 18°; C6-C10-C11-C12 -86°; C2 on C3 equatorial; C7 on C6 axial; C11 on C10 equatorial	0.028

O=Cc1cscc1C1CC1

conformer	shape	ΔE (eV)
1	O1-C2-C3-C4 -177°; C6-C7-C8-C9 -15°	0.000
2	O1-C2-C3-C4 0°; C6-C7-C8-C9 143°	0.119

CSc1ccc(Sc2cccc3ccncc23)c(CO)c1

conformer	shape	ΔE (eV)
1	C1-S2-C3-C4 179°; C5-C6-S7-C8 86°; C6-S7-C8-C9 6°; C6-C18-C19-O20 75°; C18-C19-O20-H35 -69°	0.000
2	C1-S2-C3-C4 -179°; C5-C6-S7-C8 103°; C6-S7-C8-C9 -11°; C6-C18-C19-O20 179°; C18-C19-O20-H35 179°	0.003
3	C1-S2-C3-C4 -178°; C5-C6-S7-C8 123°; C6-S7-C8-C9 122°; C6-C18-C19-O20 101°; C18-C19-O20-H35 -67°	0.047
4	C1-S2-C3-C4 -178°; C5-C6-S7-C8 38°; C6-S7-C8-C9 -119°; C6-C18-C19-O20 177°; C18-C19-O20-H35 -176°	0.055